## Isomers, calculated (isolated molecules, 298.15 K)

### C8H7F2N (±0.2 kcal/mol)

isomer              ΔH relative to the lowest isomer listed (kcal/mol)
FC/N=C/c1ccc(F)cc1  0.0
FC/N=C\c1ccc(F)cc1  7.8

### C6H9F3N4 (±0.6 kcal/mol)

isomer                        ΔH relative to the lowest isomer listed (kcal/mol)
CN(C)c1nc(N)c(C(F)(F)F)[nH]1  0.0
CC(C)(C)n1nnc(C(F)(F)F)n1     22.4
CC(C)(C)n1nnnc1C(F)(F)F       29.9

### C11H15FO4S (±0.7 kcal/mol)

isomer                                          ΔH relative to the lowest isomer listed (kcal/mol)
COC(=O)[C@@H]1CO[C@@]2(C)CSC[C@H](C=O)[C@@]12F  0.0
COC(CS(C)(=O)=O)(OC)c1ccc(F)cc1                 20.0

### C8H12OS (±0.2 kcal/mol)

isomer                   ΔH relative to the lowest isomer listed (kcal/mol)
O=C[C@@H](S)/C=C/C1CCC1  0.0
O=C[C@@H](S)/C=C\C1CCC1  1.1

### C17H18N6O (±1 kcal/mol)

isomer                                          ΔH relative to the lowest isomer listed (kcal/mol)
c1ccc(OCc2n[nH]c(Cc3cnc4c(n3)CCNC4)n2)cc1       0.0
c1cc(N[C@@H](Oc2cncnc2)[C@@H]2CCCN2)c2nccnc2c1  1.8
O=C(N[C@@H]1CNCCc2ccnnc2C1)c1ccc2n[nH]cc2c1     9.1
c1ccc2c(c1)CCCC[C@@H]2/N=N/c1cnoc1Cc1cnn[nH]1   65.5

### C10H10ClNO2 (±0.2 kcal/mol)

isomer                              ΔH relative to the lowest isomer listed (kcal/mol)
Nc1ccc([C@@H]2C(=O)OC[C@H]2Cl)cc1   0.0
Nc1ccc([C@@H]2C(=O)OC[C@@H]2Cl)cc1  1.0

### C9H17NO3Si (±0.2 kcal/mol)

isomer                                   ΔH relative to the lowest isomer listed (kcal/mol)
C[Si](C)(C)[C@@H]1C(=O)NC(=O)[C@H]1CCO   0.0
C[Si](C)(C)[C@@H]1C(=O)NC(=O)[C@@H]1CCO  3.7

### C10H12 (±0.2 kcal/mol)

isomer                      ΔH relative to the lowest isomer listed (kcal/mol)
C#C[C@H]1C=C[C@@H](CC)C=C1  0.0
C#C[C@H]1C=C[C@H](CC)C=C1   0.1